Heats of reaction (computed, isolated molecules, 298.15 K, from a machine-learned potential, ±0.5 kcal/mol)

reaction	heat of reaction (kcal/mol)	ΔG (kcal/mol)
SCCCS + methane, C = CCCS + methanethiol, CS	3.9	1.6
FC(F)(F)BCCCl + chlorine, ClCl = FC(F)(F)BCC(Cl)Cl + hydrogen chloride, Cl	-27.2	-26.3
C=CC1CCC(CC)C1 + hydrogen chloride, Cl = CCC1CCC(C(C)Cl)C1	-18.2	-6.6
CC(O)c1c[nH]cn1 = CC(=O)c1c[nH]cn1 + hydrogen, [H][H]	11.6	2.5
N#Cc1nc(Cl)cs1 + methane, C = hydrogen cyanide, C#N + Cc1nc(Cl)cs1	0.3	-0.8
CC(O)C(O)C(=O)O = CC(=O)C(O)C(=O)O + hydrogen, [H][H]	15.4	6.4